## Calculated tautomers (isolated molecules, 298.15 K, ±0.6 kcal/mol)

tautomer A: tautomer B | ΔH (A to B) (kcal/mol) | ΔG (A to B) (kcal/mol)
C=CC(Cl)OC(O)=Cc1cccs1: C=CC(Cl)OC(=O)Cc1cccs1 | -19.9 | -19.9
C=CC(F)OC(O)=CF: C=CC(F)OC(=O)CF | -24.6 | -24.8
C=CC(F)OC(O)=Cc1ccncc1: C=CC(F)OC(=O)Cc1ccncc1 | -20.1 | -20.3
C=CC(F)OC(=O)C=C1C=CNC=C1: C=CC(F)OC(=O)Cc1ccncc1 | -10.2 | -10.4